# Calculated bond strengths (isolated molecules, 298.15 K, from a machine-learned potential, ±2 kJ/mol)

## COCC=CN(C)CF

bond	radicals formed	bond dissociation enthalpy (kJ/mol)
C-O	methoxy radical, C[O] + [CH2]C=CN(C)CF	293.7
C-N	COCC=C[N]CF + methyl radical, [CH3]	299.9
C-N	C[N]C=CCOC + [CH2]F	322.1
C-H	CO[CH]C=CN(C)CF + hydrogen atom, [H]	341.4
C-O	methyl radical, [CH3] + CN(C=CC[O])CF	352.2
C-H	[CH2]N(C=CCOC)CF + hydrogen atom, [H]	398.0
C-H	[CH2]OCC=CN(C)CF + hydrogen atom, [H]	401.8
C-C	[CH2]OC + [CH]=CN(C)CF	413.1
C-H	COCC=CN(C)[CH]F + hydrogen atom, [H]	413.4
C-N	[CH]=CCOC + C[N]CF	417.5
C-H	COCC=[C]N(C)CF + hydrogen atom, [H]	456.1
C-F	[CH2]N(C)C=CCOC + fluorine atom, [F]	457.2
C-H	COC[C]=CN(C)CF + hydrogen atom, [H]	464.1

## COCC=CN(C)CS(C)=O

bond	radicals formed	bond dissociation enthalpy (kJ/mol)
C-S	[CH2]N(C)C=CCOC + C[S]=O	185.8
C-S	COCC=CN(C)C[S]=O + methyl radical, [CH3]	229.5
C-N	COCC=C[N]CS(C)=O + methyl radical, [CH3]	284.3
C-N	C[N]C=CCOC + [CH2]S(C)=O	287.1
C-O	methoxy radical, C[O] + [CH2]C=CN(C)CS(C)=O	289.1
C-H	CO[CH]C=CN(C)CS(C)=O + hydrogen atom, [H]	343.9
C-O	methyl radical, [CH3] + CN(C=CC[O])CS(C)=O	349.8
C-H	COCC=CN(C)[CH]S(C)=O + hydrogen atom, [H]	377.8
C-H	[CH2]N(C=CCOC)CS(C)=O + hydrogen atom, [H]	384.7
C-N	[CH]=CCOC + C[N]CS(C)=O	394.6
C-H	[CH2]OCC=CN(C)CS(C)=O + hydrogen atom, [H]	402.5
C-C	[CH2]OC + [CH]=CN(C)CS(C)=O	412.4
C-H	[CH2]S(=O)CN(C)C=CCOC + hydrogen atom, [H]	415.9
C-H	COCC=[C]N(C)CS(C)=O + hydrogen atom, [H]	442.7
C-H	COC[C]=CN(C)CS(C)=O + hydrogen atom, [H]	462.0

## COCCN(C)C=CCCl

bond	radicals formed	bond dissociation enthalpy (kJ/mol)
C-Cl	[CH2]C=CN(C)CCOC + chlorine atom, [Cl]	289.5
C-N	COCC[N]C=CCCl + methyl radical, [CH3]	289.6
C-N	[CH2]COC + C[N]C=CCCl	294.6
C-C	[CH2]OC + [CH2]N(C)C=CCCl	324.6
C-H	COCCN(C)C=C[CH]Cl + hydrogen atom, [H]	345.8
C-O	methyl radical, [CH3] + CN(C=CCCl)CC[O]	347.9
C-O	methoxy radical, C[O] + [CH2]CN(C)C=CCCl	361.0
C-H	[CH2]N(C=CCCl)CCOC + hydrogen atom, [H]	385.6
C-H	COC[CH]N(C)C=CCCl + hydrogen atom, [H]	388.6
C-H	CO[CH]CN(C)C=CCCl + hydrogen atom, [H]	396.3
C-H	[CH2]OCCN(C)C=CCCl + hydrogen atom, [H]	404.3
C-N	C[N]CCOC + [CH]=CCCl	411.5
C-C	[CH]=CN(C)CCOC + [CH2]Cl	426.5
C-H	COCCN(C)[C]=CCCl + hydrogen atom, [H]	445.0
C-H	COCCN(C)C=[C]CCl + hydrogen atom, [H]	469.4

## COCN(C)C=CC(N)=O

bond	radicals formed	bond dissociation enthalpy (kJ/mol)
C-N	[CH2]OC + C[N]C=CC(N)=O	309.5
C-N	COC[N]C=CC(N)=O + methyl radical, [CH3]	314.3
C-O	methoxy radical, C[O] + [CH2]N(C)C=CC(N)=O	341.1
C-O	methyl radical, [CH3] + CN(C=CC(N)=O)C[O]	357.6
C-H	[CH2]N(C=CC(N)=O)COC + hydrogen atom, [H]	388.9
C-H	CO[CH]N(C)C=CC(N)=O + hydrogen atom, [H]	394.2
C-N	COCN(C)C=C[C]=O + amino radical, [NH2]	401.0
C-H	[CH2]OCN(C)C=CC(N)=O + hydrogen atom, [H]	406.9
C-N	C[N]COC + [CH]=CC(N)=O	429.1
C-C	[CH]=CN(C)COC + N[C]=O	439.9
C-H	COCN(C)[C]=CC(N)=O + hydrogen atom, [H]	452.3
N-H	COCN(C)C=CC([NH])=O + hydrogen atom, [H]	458.9
C-H	COCN(C)C=[C]C(N)=O + hydrogen atom, [H]	471.4

## COCN(C)C=CC1CCC1

bond	radicals formed	bond dissociation enthalpy (kJ/mol)
C-N	[CH2]OC + C[N]C=CC1CCC1	290.7
C-N	COC[N]C=CC1CCC1 + methyl radical, [CH3]	293.6
C-O	methoxy radical, C[O] + [CH2]N(C)C=CC1CCC1	340.7
C-H	COCN(C)C=C[C]1CCC1 + hydrogen atom, [H]	351.9
C-O	methyl radical, [CH3] + CN(C=CC1CCC1)C[O]	353.4
C-H	[CH2]N(C=CC1CCC1)COC + hydrogen atom, [H]	386.5
C-H	CO[CH]N(C)C=CC1CCC1 + hydrogen atom, [H]	391.5
C-H	[CH2]OCN(C)C=CC1CCC1 + hydrogen atom, [H]	404.1
C-N	C[N]COC + [CH]=CC1CCC1	408.7
C-H	COCN(C)C=CC1C[CH]C1 + hydrogen atom, [H]	419.8
C-H	COCN(C)C=CC1[CH]CC1 + hydrogen atom, [H]	420.8
C-C	[CH]=CN(C)COC + [CH]1CCC1	431.6
C-H	COCN(C)[C]=CC1CCC1 + hydrogen atom, [H]	447.1
C-H	COCN(C)C=[C]C1CCC1 + hydrogen atom, [H]	460.7

## COCN(C)C=Cc1ccc(C#N)cc1

bond	radicals formed	bond dissociation enthalpy (kJ/mol)
C-N	COC[N]C=Cc1ccc(C#N)cc1 + methyl radical, [CH3]	281.4
C-N	[CH2]OC + C[N]C=Cc1ccc(C#N)cc1	282.0
C-O	methoxy radical, C[O] + [CH2]N(C)C=Cc1ccc(C#N)cc1	336.8
C-O	methyl radical, [CH3] + CN(C=Cc1ccc(C#N)cc1)C[O]	356.6
C-H	[CH2]N(C=Cc1ccc(C#N)cc1)COC + hydrogen atom, [H]	386.6
C-H	CO[CH]N(C)C=Cc1ccc(C#N)cc1 + hydrogen atom, [H]	391.0
C-H	[CH2]OCN(C)C=Cc1ccc(C#N)cc1 + hydrogen atom, [H]	406.1
C-N	C[N]COC + [CH]=Cc1ccc(C#N)cc1	417.5
C-H	COCN(C)[C]=Cc1ccc(C#N)cc1 + hydrogen atom, [H]	444.3
C-H	COCN(C)C=[C]c1ccc(C#N)cc1 + hydrogen atom, [H]	445.1
C-H	COCN(C)C=Cc1[c]cc(C#N)cc1 + hydrogen atom, [H]	468.0
C-H	COCN(C)C=Cc1c[c]c(C#N)cc1 + hydrogen atom, [H]	476.9
C-C	[CH]=CN(C)COC + N#Cc1cc[c]cc1	503.1
C-C	COCN(C)C=Cc1cc[c]cc1 + [C]#N	567.2

## COc1ccc(C=CN(C)CCF)cc1

bond	radicals formed	bond dissociation enthalpy (kJ/mol)
C-O	methyl radical, [CH3] + CN(C=Cc1ccc([O])cc1)CCF	240.8
C-N	COc1ccc(C=C[N]CCF)cc1 + methyl radical, [CH3]	258.8
C-N	C[N]C=Cc1ccc(OC)cc1 + [CH2]CF	267.5
C-C	[CH2]N(C)C=Cc1ccc(OC)cc1 + [CH2]F	341.2
C-H	COc1ccc(C=CN(C)[CH]CF)cc1 + hydrogen atom, [H]	366.7
C-H	[CH2]N(C=Cc1ccc(OC)cc1)CCF + hydrogen atom, [H]	382.5
C-N	[CH]=Cc1ccc(OC)cc1 + C[N]CCF	398.7
C-H	[CH2]Oc1ccc(C=CN(C)CCF)cc1 + hydrogen atom, [H]	406.7
C-H	COc1ccc(C=CN(C)C[CH]F)cc1 + hydrogen atom, [H]	417.0
C-O	methoxy radical, C[O] + CN(C=Cc1cc[c]cc1)CCF	424.8
C-H	COc1ccc(C=[C]N(C)CCF)cc1 + hydrogen atom, [H]	438.9
C-H	COc1ccc([C]=CN(C)CCF)cc1 + hydrogen atom, [H]	440.5
C-H	COc1[c]cc(C=CN(C)CCF)cc1 + hydrogen atom, [H]	470.0
C-H	COc1c[c]c(C=CN(C)CCF)cc1 + hydrogen atom, [H]	470.9
C-F	[CH2]CN(C)C=Cc1ccc(OC)cc1 + fluorine atom, [F]	471.4
C-C	COc1cc[c]cc1 + [CH]=CN(C)CCF	495.9

## COc1ccc(CN(C)C=CC#N)cc1

bond	radicals formed	bond dissociation enthalpy (kJ/mol)
C-N	[CH2]c1ccc(OC)cc1 + C[N]C=CC#N	249.1
C-O	methyl radical, [CH3] + CN(C=CC#N)Cc1ccc([O])cc1	274.3
C-N	COc1ccc(C[N]C=CC#N)cc1 + methyl radical, [CH3]	301.0
C-H	COc1ccc([CH]N(C)C=CC#N)cc1 + hydrogen atom, [H]	352.6
C-H	[CH2]N(C=CC#N)Cc1ccc(OC)cc1 + hydrogen atom, [H]	386.0
C-C	COc1cc[c]cc1 + [CH2]N(C)C=CC#N	399.2
C-H	[CH2]Oc1ccc(CN(C)C=CC#N)cc1 + hydrogen atom, [H]	409.4
C-O	methoxy radical, C[O] + CN(C=CC#N)Cc1cc[c]cc1	427.8
C-N	C[N]Cc1ccc(OC)cc1 + [CH]=CC#N	436.1
C-H	COc1ccc(CN(C)[C]=CC#N)cc1 + hydrogen atom, [H]	446.3
C-H	COc1ccc(CN(C)C=[C]C#N)cc1 + hydrogen atom, [H]	453.4
C-H	COc1c[c]c(CN(C)C=CC#N)cc1 + hydrogen atom, [H]	470.7
C-H	COc1[c]cc(CN(C)C=CC#N)cc1 + hydrogen atom, [H]	471.6
C-C	[CH]=CN(C)Cc1ccc(OC)cc1 + [C]#N	581.1